# Calculated bonds broken and formed (gas phase, 298.15 K, bond dissociation enthalpies in kJ/mol, ±1.8 kJ/mol)

OCC1C=N1 + chloromethane (CCl) -> ethanol (CCO) + ClC1C=N1
Broken: C-C in OCC1C=N1 383.9, C-Cl in chloromethane (CCl) 349.7
Formed: C-C in ethanol (CCO) 363.9, C-Cl in ClC1C=N1 369.9
ΔH = 733.6 - 733.8 = -0.2 kJ/mol